**Conformers (computed, isolated molecules, atoms numbered as in the SMILES, hydrogens last, ±0.004 eV)**

Sc1ccc2c(c1)CCC2:

conformer,shape,ΔE (eV)
1,H11-S1-C2-C3 -179°,0.000
2,H11-S1-C2-C3 -1°,0.000

Sc1ccc2c(n1)NCC2:

conformer,shape,ΔE (eV)
1,H11-S1-C2-C3 180°,0.000
2,H11-S1-C2-C3 -1°,0.034

Sc1ccc2cncnc2c1:

conformer,shape,ΔE (eV)
1,H12-S1-C2-C3 180°,0.000
2,H12-S1-C2-C3 -1°,0.014

Sc1cccc(/N=N/c2c[nH]nn2)c1:

conformer,shape,ΔE (eV)
1,H15-S1-C2-C3 180°; C5-C6-N7-N8 179°; N7-N8-C9-C10 1°,0.000
2,H15-S1-C2-C3 1°; C5-C6-N7-N8 0°; N7-N8-C9-C10 0°,0.014
3,H15-S1-C2-C3 5°; C5-C6-N7-N8 -179°; N7-N8-C9-C10 -1°,0.016
4,H15-S1-C2-C3 2°; C5-C6-N7-N8 180°; N7-N8-C9-C10 -180°,0.084